**Computed bonds broken and formed (gas phase, 298.15 K, bond dissociation enthalpies in kJ/mol, ±3 kJ/mol)**

CSc1ccc2nc(C(C)=O)[nH]c2c1 + water (O) → CC(=O)c1nc2ccc(O)cc2[nH]1 + methanethiol (CS); broken C-S in CSc1ccc2nc(C(C)=O)[nH]c2c1 359.4, O-H in water (O) 496.4; formed C-O in CC(=O)c1nc2ccc(O)cc2[nH]1 465.9, S-H in methanethiol (CS) 360.3; ΔH 855.8 - 826.2 = 29.6 kJ/mol